Conformers (calculated, isolated molecules, atoms numbered as in the SMILES, hydrogens last, ±0.004 eV):

CC(C)COCC(C)(C)C

conformer: shape | energy above the lowest (eV)
- 1: C1-C2-C4-O5 176°; C2-C4-O5-C6 179°; C4-O5-C6-C7 -179°; O5-C6-C7-C8 180° | 0.000
- 2: C1-C2-C4-O5 -62°; C2-C4-O5-C6 -180°; C4-O5-C6-C7 180°; O5-C6-C7-C8 -61° | 0.011
- 3: C1-C2-C4-O5 53°; C2-C4-O5-C6 69°; C4-O5-C6-C7 170°; O5-C6-C7-C8 -62° | 0.040

CP(C)[C@@H]1CC[C@@H]([SiH3])CC1

- 1: C1-P2-C4-C5 -169°; P2 on C4 equatorial; Si8 on C7 equatorial | 0.000
- 2: C1-P2-C4-C5 80°; P2 on C4 equatorial; Si8 on C7 equatorial | 0.043
- 3: C1-P2-C4-C5 -76° | 0.241
- 4: C1-P2-C4-C5 -58° | 0.301

O=C(/C=C(/O)c1ccc(F)cc1)CC1CC1

- 1: O1-C2-C3-C4 -6°; C3-C4-O5-H18 -170°; C3-C4-C6-C7 -130°; O1-C2-C13-C14 4°; C2-C13-C14-C15 157° | 0.000
- 2: O1-C2-C3-C4 -10°; C3-C4-O5-H18 -171°; C3-C4-C6-C7 -131°; O1-C2-C13-C14 106°; C2-C13-C14-C15 -146° | 0.006
- 3: O1-C2-C3-C4 3°; C3-C4-O5-H18 170°; C3-C4-C6-C7 -53°; O1-C2-C13-C14 92°; C2-C13-C14-C15 159° | 0.015
- 4: O1-C2-C3-C4 9°; C3-C4-O5-H18 171°; C3-C4-C6-C7 -53°; O1-C2-C13-C14 106°; C2-C13-C14-C15 162° | 0.016